**Acidities, calculated (gas phase, 298.15 K, machine-learned potential, ±0.02 eV)**

**COc1cccc(OCS(C)(=O)=O)c1**

ion formed,atom,deprotonation enthalpy (eV)
COc1cccc(O[CH-]S(C)(=O)=O)c1,C,15.537
[CH2-]S(=O)(=O)COc1cccc(OC)c1,C,15.637

**c1ccc(CCCc2cccc3c2NCC3)nc1**

ion formed,atom,deprotonation enthalpy (eV)
c1ccc(CCCc2cccc3c2[N-]CC3)nc1,N,15.784

**O=P(O)(O)Oc1ccc(Cl)cc1**

ion formed,atom,deprotonation enthalpy (eV)
O=P([O-])(O)Oc1ccc(Cl)cc1,O,13.821

**C=CC1CN1**

ion formed,atom,deprotonation enthalpy (eV)
C=CC1C[N-]1,N,16.593

**CNc1cccc2c1CCC(C(C)=O)C2**

ion formed,atom,deprotonation enthalpy (eV)
C[N-]c1cccc2c1CCC(C(C)=O)C2,N,15.621
[CH2-]C(=O)C1CCc2c(cccc2NC)C1,C,15.744
CNc1cccc2c1CC[C-](C(C)=O)C2,C,15.816

**N#CCCC(N)O**

ion formed,atom,deprotonation enthalpy (eV)
N#CCCC(N)[O-],O,15.518
N#C[CH-]CC(N)O,C,15.747
N#CCCC([NH-])O,N,16.181